**Bond dissociation enthalpy by substituent (calculated, gas phase, 298.15 K, ±2 kJ/mol)**

| substituent | molecule | product | bond dissociation enthalpy (kJ/mol) |
| --- | --- | --- | --- |
| amino | NCOC(=O)CN[N+](=O)[O-] | NCO[C]=O + [CH2]N[N+](=O)[O-] | 358 |
| fluoro | O=C(CN[N+](=O)[O-])OCF | O=[C]OCF + [CH2]N[N+](=O)[O-] | 362 |
| methylthio | CSCOC(=O)CN[N+](=O)[O-] | CSCO[C]=O + [CH2]N[N+](=O)[O-] | 362 |
| acetoxy | CC(=O)OCOC(=O)CN[N+](=O)[O-] | CC(=O)OCO[C]=O + [CH2]N[N+](=O)[O-] | 363 |
| phenyl | O=C(CN[N+](=O)[O-])OCc1ccccc1 | O=[C]OCc1ccccc1 + [CH2]N[N+](=O)[O-] | 363 |
| H | COC(=O)CN[N+](=O)[O-] | CO[C]=O + [CH2]N[N+](=O)[O-] | 364 |
| trifluoromethyl | O=C(CN[N+](=O)[O-])OCC(F)(F)F | O=[C]OCC(F)(F)F + [CH2]N[N+](=O)[O-] | 367 |
| carboxy | O=C(O)COC(=O)CN[N+](=O)[O-] | O=[C]OCC(=O)O + [CH2]N[N+](=O)[O-] | 372 |